Electron affinities of radicals (calculated, isolated molecules, 298.15 K, machine-learned potential, ±0.5 kcal/mol)

{"radical": "[CH2]C(=O)CS(=O)(=O)NCC(C)C", "anion": "[CH2-]C(=O)CS(=O)(=O)NCC(C)C", "electron_affinity_kcal_per_mol": 64.8}
{"radical": "CC(=O)[CH]S(=O)(=O)NCC(C)C", "anion": "CC(=O)[CH-]S(=O)(=O)NCC(C)C", "electron_affinity_kcal_per_mol": 71.4}
{"radical": "CC(=O)CS(=O)(=O)[N]CC(C)C", "anion": "CC(=O)CS(=O)(=O)[N-]CC(C)C", "electron_affinity_kcal_per_mol": 76.3}
{"radical": "CC(=O)[CH]S(=O)(=O)NCBr", "anion": "CC(=O)[CH-]S(=O)(=O)NCBr", "electron_affinity_kcal_per_mol": 77.4}